# Enthalpies of isomers, calculated (isolated molecules, 298.15 K)

## C13H26F3N3 (±0.3 kcal/mol)

| isomer | ΔH relative to the lowest isomer listed (kcal/mol) |
| --- | --- |
| CC(C)(C)N(C(F)(F)F)[C@]1(C(C)(C)C)CC[C@@H](N)N1 | 0.0 |
| CC(C)(C)N(C(F)(F)F)[C@]1(C(C)(C)C)CC[C@H](N)N1 | 1.2 |

## C7H12N2 (±0.4 kcal/mol)

| isomer | ΔH relative to the lowest isomer listed (kcal/mol) |
| --- | --- |
| CC(C)(C)c1c[nH]cn1 | 0.0 |
| CC(C)(C)c1cc[nH]n1 | 11.8 |
| CN1CCC(C#N)CC1 | 14.9 |
| CN(C)C#C[C@H]1C[N@@]1C | 91.4 |

## C12H23N3OSi (±0.7 kcal/mol)

| isomer | ΔH relative to the lowest isomer listed (kcal/mol) |
| --- | --- |
| CN(CC(N)=O)c1cc[nH]c1CC[Si](C)(C)C | 0.0 |
| CC[C@H](Oc1nnncc1C(C)C)[Si](C)(C)C | 43.5 |
| CC(C)C[Si](C)(C)[C@H]1C[C@H]1OCn1cnnc1 | 47.9 |

## C14H19N3O4 (±0.3 kcal/mol)

| isomer | ΔH relative to the lowest isomer listed (kcal/mol) |
| --- | --- |
| O=C(Oc1ncn[nH]1)[C@]12OCC[C@H]3CCCC[C@@]31CCO2 | 0.0 |
| O=C(Oc1ncn[nH]1)[C@]12OCC[C@@H]3CCCC[C@@]31CCO2 | 3.2 |
| O=C(Oc1ncn[nH]1)[C@]12OCC[C@H]3CCCC[C@]31CCO2 | 9.7 |
| O=C(Oc1ncn[nH]1)[C@]12OCC[C@@H]3CCCC[C@]31CCO2 | 33.5 |

## C15H20 (±0.2 kcal/mol)

| isomer | ΔH relative to the lowest isomer listed (kcal/mol) |
| --- | --- |
| CC(C)c1cccc(/C=C/CC2CC2)c1 | 0.0 |
| CC(C)c1cccc(/C=C\CC2CC2)c1 | 1.6 |

## C8H11N3O2 (±0.6 kcal/mol)

| isomer | ΔH relative to the lowest isomer listed (kcal/mol) |
| --- | --- |
| CCc1cc(OC(C)=O)nc(N)n1 | 0.0 |
| CC(=O)Oc1cc(N(C)C)ncn1 | 19.5 |
| COC(=O)c1ccc(N(C)C)nn1 | 50.8 |
| CC(C)(C)c1ccc([N+](=O)[O-])nn1 | 108.3 |